Relaxed molecules: calculated positions (Å); atoms in the order of the SMILES, hydrogens last

atom x y z
C1 0.259 -0.893 -3.416
C2 0.333 -0.120 -2.181
C3 0.407 0.528 -1.167
C4 0.481 1.246 0.105
C5 -0.905 1.419 0.741
C6 -1.200 0.043 1.346
C7 0.137 -0.350 1.986
C8 0.358 -1.782 2.123
N9 0.505 -2.925 2.215
C10 1.209 0.337 1.108
O11 2.391 0.207 1.230
H12 -0.133 -1.889 -3.220
H13 1.247 -0.999 -3.860
H14 -0.392 -0.404 -4.138
H15 1.035 2.177 -0.011
H16 -0.849 2.173 1.528
H17 -1.654 1.729 0.018
H18 -2.014 0.056 2.065
H19 -1.447 -0.663 0.556
H20 0.233 0.107 2.975

Bonds of each atom but hydrogen, with their lengths:
C1: C2 1.459, H12 1.088, H13 1.088, H14 1.088
C2: C1 1.459, C3 1.206
C3: C2 1.206, C4 1.463
C4: C3 1.463, C5 1.535, C10 1.537, H15 1.090
C5: C4 1.535, C6 1.532, H16 1.091, H17 1.086
C6: C5 1.532, C7 1.533, H18 1.086, H19 1.088
C7: C6 1.533, C8 1.455, C10 1.547, H20 1.094
C8: C7 1.455, N9 1.156
N9: C8 1.156
C10: C4 1.537, C7 1.547, O11 1.195
O11: C10 1.195

Double bond: C10=O11
Triple bonds: C2#C3, C8#N9

SMILES: CC#C[C@H]1CC[C@@H](C#N)C1=O

atom x y z
C1 -2.538 -0.298 -1.188
C2 -1.375 -0.783 -0.758
C3 -0.177 0.067 -0.501
C4 0.943 -0.183 -1.514
N5 0.635 0.238 -2.869
O6 0.303 -0.290 0.817
C7 0.978 0.668 1.475
O8 1.232 1.754 1.025
C9 1.358 0.195 2.852
S10 -0.087 0.090 3.942
H11 -3.373 -0.949 -1.403
H12 -2.683 0.765 -1.331
H13 -1.241 -1.849 -0.612
H14 -0.440 1.124 -0.501
H15 1.177 -1.249 -1.516
H16 1.832 0.349 -1.178
H17 -0.236 -0.171 -3.182
H18 0.523 1.243 -2.910
H19 1.856 -0.771 2.801
H20 2.022 0.929 3.295
H21 -0.706 -0.877 3.257

Bonds of each atom but hydrogen, with their lengths:
C1: C2 1.331, H11 1.080, H12 1.082
C2: C1 1.331, C3 1.491, H13 1.084
C3: C2 1.491, C4 1.531, O6 1.447, H14 1.089
C4: C3 1.531, N5 1.452, H15 1.091, H16 1.089
N5: C4 1.452, H17 1.012, H18 1.012
O6: C3 1.447, C7 1.344
C7: O6 1.344, O8 1.203, C9 1.505
O8: C7 1.203
C9: C7 1.505, S10 1.813, H19 1.088, H20 1.084
S10: C9 1.813, H21 1.337

Double bonds: C1=C2, C7=O8

SMILES: C=C[C@H](CN)OC(=O)CS

atom x y z
C1 1.320 2.083 -0.122
S2 -0.303 1.346 0.042
O3 -0.609 1.281 1.491
C4 0.183 -0.368 -0.439
C5 -0.928 -1.325 -0.053
N6 -0.756 -1.699 1.345
N7 0.517 -0.282 -1.881
O8 -0.315 -0.781 -2.601
H9 1.653 1.976 -1.153
H10 1.214 3.132 0.141
H11 1.999 1.587 0.568
H12 1.109 -0.593 0.095
H13 -1.899 -0.873 -0.289
H14 -0.834 -2.213 -0.678
H15 -1.449 -2.387 1.604
H16 -0.901 -0.884 1.930

Bonds of each atom but hydrogen, with their lengths:
C1: S2 1.790, H9 1.089, H10 1.087, H11 1.088
S2: C1 1.790, O3 1.482, C4 1.845
O3: S2 1.482
C4: S2 1.845, C5 1.516, N7 1.483, H12 1.092
C5: C4 1.516, N6 1.457, H13 1.097, H14 1.090
N6: C5 1.457, H15 1.010, H16 1.014
N7: C4 1.483, O8 1.208
O8: N7 1.208

Double bonds: S2=O3, N7=O8

SMILES: C[S@](=O)[C@@H](CN)N=O

atom x y z
O1 1.454 -3.418 -1.670
N2 0.936 -2.391 -1.586
O3 1.173 -1.821 -0.214
C4 0.409 -0.701 -0.029
C5 1.014 0.391 0.591
C6 0.228 1.502 0.832
C7 -1.105 1.487 0.428
C8 -1.591 0.349 -0.193
N9 -0.854 -0.748 -0.412
H10 2.057 0.345 0.864
H11 0.648 2.371 1.319
H12 -1.751 2.336 0.594
H13 -2.619 0.296 -0.525

Bonds of each atom but hydrogen, with their lengths:
O1: N2 1.153
N2: O1 1.153, O3 1.504
O3: N2 1.504, C4 1.368
C4: O3 1.368, C5 1.394, N9 1.321
C5: C4 1.394, C6 1.382, H10 1.079
C6: C5 1.382, C7 1.393, H11 1.081
C7: C6 1.393, C8 1.385, H12 1.080
C8: C7 1.385, N9 1.340, H13 1.082
N9: C4 1.321, C8 1.340

Double bond: O1=N2
Aromatic bonds: C4:C5, C4:N9, C5:C6, C6:C7, C7:C8, C8:N9

SMILES: O=NOc1ccccn1

atom x y z
C1 -0.319 0.119 2.867
C2 -0.212 0.110 1.668
C3 -0.114 0.159 0.198
C4 -0.045 1.618 -0.282
C5 1.193 2.280 0.117
N6 2.178 2.808 0.410
O7 -1.271 -0.328 -0.424
C8 -1.611 -1.662 -0.065
O9 1.022 -0.588 -0.130
C10 1.357 -0.594 -1.512
H11 -0.396 0.120 3.926
H12 -0.898 2.153 0.130
H13 -0.132 1.632 -1.367
H14 -0.798 -2.349 -0.299
H15 -1.848 -1.728 0.997
H16 -2.488 -1.913 -0.653
H17 1.798 0.357 -1.817
H18 2.098 -1.377 -1.633
H19 0.487 -0.816 -2.130

Bonds of each atom but hydrogen, with their lengths:
C1: C2 1.204, H11 1.062
C2: C1 1.204, C3 1.474
C3: C2 1.474, C4 1.537, O7 1.401, O9 1.399
C4: C3 1.537, C5 1.459, H12 1.088, H13 1.089
C5: C4 1.459, N6 1.155
N6: C5 1.155
O7: C3 1.401, C8 1.423
C8: O7 1.423, H14 1.090, H15 1.090, H16 1.085
O9: C3 1.399, C10 1.422
C10: O9 1.422, H17 1.092, H18 1.085, H19 1.090

Triple bonds: C1#C2, C5#N6

SMILES: C#CC(CC#N)(OC)OC

atom x y z
O1 -0.042 3.085 -0.898
C2 -0.736 2.397 -0.193
O3 -1.924 2.801 0.285
C4 -0.404 0.986 0.240
N5 0.917 0.663 -0.252
C6 1.769 0.008 0.609
C7 1.578 -0.766 1.711
C8 2.894 -1.195 2.106
C9 3.760 -0.654 1.224
O10 3.080 0.093 0.292
C11 -1.483 0.037 -0.281
C12 -1.683 -0.077 -1.808
C13 -1.969 -1.580 -1.600
C14 -1.229 -1.485 -0.248
H15 -2.064 3.696 -0.049
H16 -0.415 0.977 1.336
H17 1.353 1.437 -0.736
H18 0.640 -1.023 2.167
H19 3.149 -1.825 2.939
H20 4.826 -0.681 1.109
H21 -2.427 0.277 0.208
H22 -0.735 0.071 -2.324
H23 -2.452 0.541 -2.267
H24 -3.033 -1.764 -1.460
H25 -1.580 -2.274 -2.340
H26 -0.169 -1.699 -0.370
H27 -1.620 -2.045 0.598

Bonds of each atom but hydrogen, with their lengths:
O1: C2 1.205
C2: O1 1.205, O3 1.343, C4 1.513
O3: C2 1.343, H15 0.965
C4: C2 1.513, N5 1.446, C11 1.528, H16 1.096
N5: C4 1.446, C6 1.377, H17 1.012
C6: N5 1.377, C7 1.360, O10 1.351
C7: C6 1.360, C8 1.439, H18 1.074
C8: C7 1.439, C9 1.349, H19 1.075
C9: C8 1.349, O10 1.374, H20 1.073
O10: C6 1.351, C9 1.374
C11: C4 1.528, C12 1.544, C14 1.543, H21 1.090
C12: C11 1.544, C13 1.544, H22 1.089, H23 1.088
C13: C12 1.544, C14 1.544, H24 1.089, H25 1.087
C14: C11 1.543, C13 1.544, H26 1.088, H27 1.087

Double bond: O1=C2
Aromatic bonds: C6:C7, C6:O10, C7:C8, C8:C9, C9:O10

SMILES: O=C(O)[C@H](Nc1ccco1)C1CCC1

atom x y z
C1 -1.167 -0.711 -1.976
C2 0.041 -0.585 -1.058
C3 -0.362 -0.710 0.403
S4 1.017 -0.622 1.569
C5 1.354 1.147 1.512
O6 0.296 1.946 1.985
H7 -1.905 0.062 -1.758
H8 -1.653 -1.679 -1.848
H9 -0.881 -0.616 -3.022
H10 0.526 0.379 -1.223
H11 0.778 -1.354 -1.293
H12 -1.086 0.057 0.678
H13 -0.826 -1.680 0.585
H14 2.266 1.281 2.096
H15 1.542 1.465 0.489
H16 0.060 1.624 2.859

Bonds of each atom but hydrogen, with their lengths:
C1: C2 1.522, H7 1.091, H8 1.091, H9 1.089
C2: C1 1.522, C3 1.521, H10 1.092, H11 1.091
C3: C2 1.521, S4 1.808, H12 1.090, H13 1.091
S4: C3 1.808, C5 1.802
C5: S4 1.802, O6 1.408, H14 1.091, H15 1.088
O6: C5 1.408, H16 0.961

SMILES: CCCSCO

atom x y z
C1 0.782 1.832 2.959
C2 0.007 2.850 2.168
O3 0.413 3.974 1.981
C4 -1.349 2.419 1.614
C5 -1.379 1.021 1.124
C6 -2.048 -0.099 1.496
C7 -1.593 -1.149 0.639
C8 -0.673 -0.594 -0.198
C9 0.147 -1.121 -1.280
C10 0.036 -2.461 -1.660
C11 0.816 -2.978 -2.682
C12 1.710 -2.136 -3.323
F13 2.469 -2.632 -4.313
C14 1.845 -0.806 -2.977
C15 1.057 -0.300 -1.950
O16 -0.536 0.734 0.090
H17 1.632 2.309 3.435
H18 1.129 1.042 2.291
H19 0.141 1.359 3.703
H20 -2.075 2.512 2.423
H21 -1.623 3.128 0.833
H22 -2.776 -0.166 2.286
H23 -1.910 -2.177 0.648
H24 -0.667 -3.109 -1.154
H25 0.742 -4.011 -2.986
H26 2.555 -0.184 -3.502
H27 1.148 0.737 -1.666

Bonds of each atom but hydrogen, with their lengths:
C1: C2 1.504, H17 1.085, H18 1.091, H19 1.090
C2: C1 1.504, O3 1.210, C4 1.527
O3: C2 1.210
C4: C2 1.527, C5 1.482, H20 1.091, H21 1.090
C5: C4 1.482, C6 1.357, O16 1.365
C6: C5 1.357, C7 1.430, H22 1.076
C7: C6 1.430, C8 1.362, H23 1.076
C8: C7 1.362, C9 1.456, O16 1.366
C9: C8 1.456, C10 1.397, C15 1.397
C10: C9 1.397, C11 1.386, H24 1.082
C11: C10 1.386, C12 1.385, H25 1.079
C12: C11 1.385, F13 1.342, C14 1.381
F13: C12 1.342
C14: C12 1.381, C15 1.390, H26 1.080
C15: C9 1.397, C14 1.390, H27 1.079
O16: C5 1.365, C8 1.366

Double bond: C2=O3
Aromatic bonds: C5:C6, C5:O16, C6:C7, C7:C8, C8:O16, C9:C10, C9:C15, C10:C11, C11:C12, C12:C14, C14:C15

SMILES: CC(=O)Cc1ccc(-c2ccc(F)cc2)o1